Conformers, computed (gas phase, atoms numbered as in the SMILES, hydrogens last, ±0.4 kJ/mol)

**OB(O)C[C@H](O)[C@@H](O)Cl**

conformer: shape | ΔE (kJ/mol)
1: H10-O1-B2-O3 -178°; O1-B2-O3-H11 2°; O1-B2-C4-C5 31°; B2-C4-C5-O6 -57°; C4-C5-O6-H15 175°; hydrogen bond O1-H···O6 1.96 Å; hydrogen bond O8-H···O6 2.27 Å | 0.00
2: H10-O1-B2-O3 -2°; O1-B2-O3-H11 178°; O1-B2-C4-C5 -53°; B2-C4-C5-O6 -61°; C4-C5-O6-H15 170°; hydrogen bond O8-H···O6 2.22 Å | 11.33

**OB(O)C[C@H](O)[C@H](O)c1ccc(C(F)(F)F)cc1**

1: H19-O1-B2-O3 -179°; O1-B2-O3-H20 2°; O1-B2-C4-C5 31°; B2-C4-C5-O6 -57°; C4-C5-O6-H24 -177°; hydrogen bond O1-H···O6 1.93 Å | 0.00
2: H19-O1-B2-O3 2°; O1-B2-O3-H20 -178°; O1-B2-C4-C5 -150°; B2-C4-C5-O6 -55°; C4-C5-O6-H24 170°; hydrogen bond O3-H···O6 1.94 Å; hydrogen bond O8-H···O6 2.26 Å | 5.96
3: H19-O1-B2-O3 -179°; O1-B2-O3-H20 -177°; O1-B2-C4-C5 -150°; B2-C4-C5-O6 -57°; C4-C5-O6-H24 169°; hydrogen bond O3-H···O6 1.95 Å; hydrogen bond O8-H···O6 2.27 Å | 15.97
4: H19-O1-B2-O3 1°; O1-B2-O3-H20 -4°; O1-B2-C4-C5 124°; B2-C4-C5-O6 -52°; C4-C5-O6-H24 -71° | 27.33
5: H19-O1-B2-O3 -1°; O1-B2-O3-H20 1°; O1-B2-C4-C5 -105°; B2-C4-C5-O6 42°; C4-C5-O6-H24 51° | 36.83

**OB(O)C[C@H](O)[C@@H](O)c1ccc(C(F)(F)F)cc1**

1: H19-O1-B2-O3 -178°; O1-B2-O3-H20 2°; O1-B2-C4-C5 27°; B2-C4-C5-O6 -54°; C4-C5-O6-H24 -171°; hydrogen bond O1-H···O6 1.91 Å; hydrogen bond O6-H···O8 2.15 Å | 0.00
2: H19-O1-B2-O3 -177°; O1-B2-O3-H20 -178°; O1-B2-C4-C5 26°; B2-C4-C5-O6 -55°; C4-C5-O6-H24 -172°; hydrogen bond O1-H···O6 1.92 Å; hydrogen bond O6-H···O8 2.15 Å | 11.57
3: H19-O1-B2-O3 8°; O1-B2-O3-H20 -2°; O1-B2-C4-C5 62°; B2-C4-C5-O6 -175°; C4-C5-O6-H24 48° | 33.81

**OB(O)C[C@H](O)[C@H](O)c1ccccc1**

1: H15-O1-B2-O3 -179°; O1-B2-O3-H16 1°; O1-B2-C4-C5 -32°; B2-C4-C5-O6 47°; C4-C5-O6-H20 -176°; hydrogen bond O1-H···O6 1.93 Å | 0.00
2: H15-O1-B2-O3 2°; O1-B2-O3-H16 -178°; O1-B2-C4-C5 -150°; B2-C4-C5-O6 -57°; C4-C5-O6-H20 -170°; hydrogen bond O3-H···O6 1.92 Å; hydrogen bond O6-H···O8 2.23 Å | 8.97
3: H15-O1-B2-O3 178°; O1-B2-O3-H16 178°; O1-B2-C4-C5 -33°; B2-C4-C5-O6 57°; C4-C5-O6-H20 -179°; hydrogen bond O1-H···O6 1.94 Å | 14.17
4: H15-O1-B2-O3 -4°; O1-B2-O3-H16 6°; O1-B2-C4-C5 -134°; B2-C4-C5-O6 -169°; C4-C5-O6-H20 -40° | 37.23

**OB(O)C[C@H](O)[C@@H](O)c1ccccc1**

1: H15-O1-B2-O3 -2°; O1-B2-O3-H16 171°; O1-B2-C4-C5 -159°; B2-C4-C5-O6 -161°; C4-C5-O6-H20 -39°; hydrogen bond O8-H···O6 2.12 Å | 0.00
2: H15-O1-B2-O3 3°; O1-B2-O3-H16 -174°; O1-B2-C4-C5 147°; B2-C4-C5-O6 49°; C4-C5-O6-H20 88°; hydrogen bond O3-H···O6 1.98 Å | 3.27
3: H15-O1-B2-O3 -3°; O1-B2-O3-H16 179°; O1-B2-C4-C5 -58°; B2-C4-C5-O6 -55°; C4-C5-O6-H20 -76°; hydrogen bond O6-H···O8 2.18 Å | 7.28
4: H15-O1-B2-O3 -178°; O1-B2-O3-H16 -179°; O1-B2-C4-C5 -72°; B2-C4-C5-O6 171°; C4-C5-O6-H20 -56°; hydrogen bond O1-H···O8 2.05 Å | 11.36

**OB(O)C[C@H](O)[C@H](O)c1ccco1**

1: H14-O1-B2-O3 -179°; O1-B2-O3-H15 0°; O1-B2-C4-C5 -146°; B2-C4-C5-O6 -171°; C4-C5-O6-H19 -178° | 0.00
2: H14-O1-B2-O3 -171°; O1-B2-O3-H15 3°; O1-B2-C4-C5 -114°; B2-C4-C5-O6 -154°; C4-C5-O6-H19 162°; hydrogen bond O8-H···O6 2.14 Å | 3.32
3: H14-O1-B2-O3 -2°; O1-B2-O3-H15 176°; O1-B2-C4-C5 -138°; B2-C4-C5-O6 -171°; C4-C5-O6-H19 -178° | 7.97
4: H14-O1-B2-O3 -2°; O1-B2-O3-H15 7°; O1-B2-C4-C5 -132°; B2-C4-C5-O6 -171°; C4-C5-O6-H19 178° | 18.11